Calculated geometry and vibrations of C/C(Cc1ccc(C(F)(F)F)cc1)=N\O, C10H10F3NO (isolated molecules, Å, at the energy minimum):

25
C10H10F3NO
C 0.8460 1.2630 2.4354
C 1.2811 1.8262 1.1192
C 1.7923 0.9122 0.0446
C 0.7199 -0.0443 -0.4192
C -0.4693 0.4558 -0.9547
C -1.4665 -0.4037 -1.3872
C -1.2829 -1.7809 -1.2854
C -2.3882 -2.6980 -1.7132
F -1.9557 -3.9426 -1.9365
F -2.9800 -2.2733 -2.8362
F -3.3499 -2.7808 -0.7809
C -0.1089 -2.2933 -0.7529
C 0.8867 -1.4218 -0.3218
N 1.2222 3.0676 0.8196
O 0.7060 3.8143 1.8951
H 1.0110 0.1890 2.4677
H -0.2115 1.4640 2.6014
H 1.3923 1.7418 3.2465
H 2.6414 0.3437 0.4288
H 2.1416 1.5213 -0.7887
H -0.6077 1.5265 -1.0295
H -2.3819 -0.0117 -1.8066
H 0.0314 -3.3614 -0.6794
H 1.8050 -1.8212 0.0877
H 0.7256 4.7076 1.5463

Frequencies (harmonic, cm-1): 8, 27, 45, 50, 82, 115, 166, 227, 261, 278, 310, 367, 370, 395, 409, 417, 426, 504, 525, 584, 600, 629, 646, 663, 747, 772, 819, 841, 858, 864, 928, 976, 979, 996, 1038, 1044, 1049, 1091, 1127, 1176, 1190, 1205, 1208, 1227, 1287, 1315, 1340, 1358, 1360, 1396, 1410, 1449, 1479, 1482, 1494, 1559, 1630, 1669, 1712, 3046, 3051, 3105, 3123, 3144, 3181, 3182, 3206, 3214, 3847
Zero-point energy: 117.6 kcal/mol
Entropy at 298.15 K (vibrations below 60 cm^-1 counted as 60): 502.1 J/(mol K)
Rotational constants (GHz): 1.538, 0.242, 0.233